Effects of one substituent (computed, gas phase, 298.15 K, machine-learned potential, ±2 kJ/mol)

**Bond dissociation enthalpy**

| substituent | molecule | product | bond dissociation enthalpy (kJ/mol) |
| --- | --- | --- | --- |
| allyl | C=CCC(O)(CC(N)=O)OC | [CH2]OC(O)(CC=C)CC(N)=O + [H] | 402 |
| aminomethyl | COC(O)(CN)CC(N)=O | [CH2]OC(O)(CN)CC(N)=O + [H] | 404 |
| cyclopropyl | COC(O)(CC(N)=O)C1CC1 | [CH2]OC(O)(CC(N)=O)C1CC1 + [H] | 406 |
| H | COC(O)CC(N)=O | [CH2]OC(O)CC(N)=O + [H] | 406 |
| chloromethyl | COC(O)(CCl)CC(N)=O | [CH2]OC(O)(CCl)CC(N)=O + [H] | 406 |
| trifluoromethoxy | COC(O)(CC(N)=O)OC(F)(F)F | [CH2]OC(O)(CC(N)=O)OC(F)(F)F + [H] | 416 |

**Proton affinity**

| substituent | molecule | product | proton affinity (kJ/mol) |
| --- | --- | --- | --- |
| formyl | CNC(=O)NCC=O | CNC(=[OH+])NCC=O | 911 |
| H | CNC(=O)NC | CNC(=[OH+])NC | 912 |
| methyl | CCNC(=O)NC | CCNC(=[OH+])NC | 918 |
| ethyl | CCCNC(=O)NC | CCCNC(=[OH+])NC | 921 |
| methoxy | CNC(=O)NCOC | CNC(=[OH+])NCOC | 923 |
| cyclopropyl | CNC(=O)NCC1CC1 | CNC(=[OH+])NCC1CC1 | 934 |
| dimethylamino | CNC(=O)NCN(C)C | CNC(=[OH+])NCN(C)C | 943 |
| acetamido | CNC(=O)NCNC(C)=O | CNC(=[OH+])NCNC(C)=O | 960 |